Calculated geometry and vibrations (isolated molecules, Å, at the energy minimum)

**CC(=O)c1cccc(NC(=O)CC=O)c1, C11H11NO3**

Frequencies (harmonic, cm-1): 22, 36, 44, 76, 92, 124, 154, 157, 177, 251, 261, 335, 355, 370, 426, 475, 495, 501, 538, 599, 630, 636, 701, 712, 763, 773, 799, 813, 909, 930, 932, 946, 971, 1001, 1002, 1016, 1045, 1047, 1106, 1116, 1185, 1231, 1245, 1292, 1301, 1329, 1355, 1360, 1397, 1418, 1435, 1472, 1477, 1487, 1519, 1608, 1648, 1656, 1741, 1747, 1778, 2962, 3047, 3048, 3081, 3119, 3166, 3173, 3199, 3219, 3262, 3506
Zero-point energy: 127.0 kcal/mol
Entropy at 298.15 K (vibrations below 60 cm^-1 counted as 60): 504.1 J/(mol K)
Rotational constants (GHz): 1.264, 0.313, 0.251

26
CC(=O)c1cccc(NC(=O)CC=O)c1 C11H11NO3
C 2.554 0.923 2.595
C 1.631 -0.189 3.023
O 1.740 -0.709 4.115
C 0.569 -0.644 2.070
C -0.284 -1.671 2.469
C -1.276 -2.110 1.603
C -1.416 -1.532 0.349
C -0.562 -0.504 -0.053
N -0.770 0.027 -1.338
C -0.085 1.025 -1.947
O 0.851 1.638 -1.466
C -0.546 1.388 -3.353
C -1.708 0.707 -4.017
O -2.380 -0.188 -3.555
C 0.437 -0.057 0.812
H 3.251 1.125 3.401
H 1.987 1.823 2.360
H 3.100 0.640 1.695
H -0.155 -2.105 3.449
H -1.944 -2.905 1.901
H -2.190 -1.876 -0.325
H -1.525 -0.372 -1.882
H -0.749 2.462 -3.356
H 0.318 1.274 -4.015
H -1.935 1.093 -5.024
H 1.089 0.736 0.490

**CC(=O)c1cccc(NC(=O)CN)c1, C10H12N2O2**

Frequencies (harmonic, cm-1): 34, 44, 75, 98, 106, 152, 175, 195, 226, 251, 266, 306, 399, 421, 468, 493, 517, 538, 590, 595, 640, 671, 701, 750, 756, 808, 863, 891, 918, 935, 938, 969, 1007, 1008, 1020, 1047, 1097, 1101, 1121, 1178, 1189, 1237, 1253, 1307, 1334, 1335, 1351, 1391, 1394, 1457, 1479, 1483, 1488, 1527, 1582, 1635, 1655, 1669, 1743, 1756, 3048, 3055, 3106, 3119, 3166, 3184, 3192, 3211, 3250, 3530, 3540, 3619
Zero-point energy: 132.4 kcal/mol
Entropy at 298.15 K (vibrations below 60 cm^-1 counted as 60): 486.5 J/(mol K)
Rotational constants (GHz): 1.417, 0.343, 0.277

26
CC(=O)c1cccc(NC(=O)CN)c1 C10H12N2O2
C 0.455 4.101 1.903
C 0.974 2.805 1.335
O 2.164 2.562 1.318
C -0.013 1.821 0.794
C -1.387 2.066 0.793
C -2.251 1.110 0.274
C -1.773 -0.088 -0.243
C -0.396 -0.333 -0.238
N 0.172 -1.512 -0.738
C -0.452 -2.611 -1.234
O -1.655 -2.763 -1.345
C 0.510 -3.699 -1.700
N 1.882 -3.495 -1.245
C 0.473 0.623 0.278
H -0.208 3.907 2.746
H 1.297 4.702 2.230
H -0.118 4.646 1.154
H -1.782 2.989 1.190
H -3.315 1.296 0.268
H -2.443 -0.830 -0.645
H 1.180 -1.594 -0.726
H 0.485 -3.674 -2.789
H 0.069 -4.648 -1.393
H 2.047 -3.966 -0.367
H 2.544 -3.864 -1.910
H 1.542 0.454 0.290

**CC(=O)c1cccc(NC(=O)CO)c1, C10H11NO3**

Frequencies (harmonic, cm-1): 31, 41, 58, 80, 99, 152, 159, 176, 185, 255, 258, 350, 368, 427, 458, 495, 504, 532, 585, 605, 633, 667, 669, 703, 742, 810, 926, 933, 941, 963, 973, 1001, 1015, 1038, 1047, 1096, 1105, 1117, 1177, 1188, 1242, 1261, 1287, 1307, 1329, 1354, 1398, 1440, 1472, 1477, 1487, 1504, 1517, 1593, 1645, 1654, 1747, 1756, 3046, 3048, 3095, 3119, 3167, 3172, 3198, 3218, 3256, 3599, 3875
Zero-point energy: 124.1 kcal/mol
Entropy at 298.15 K (vibrations below 60 cm^-1 counted as 60): 492.7 J/(mol K)
Rotational constants (GHz): 1.360, 0.371, 0.292

25
CC(=O)c1cccc(NC(=O)CO)c1 C10H11NO3
C 2.198 1.413 2.446
C 0.741 1.755 2.625
O 0.370 2.458 3.543
C -0.248 1.206 1.643
C -1.595 1.520 1.814
C -2.531 1.024 0.918
C -2.129 0.220 -0.140
C -0.781 -0.097 -0.312
N -0.448 -0.917 -1.402
C 0.776 -1.374 -1.767
O 1.828 -1.144 -1.200
C 0.768 -2.253 -3.005
O -0.549 -2.385 -3.515
C 0.166 0.398 0.584
H 2.555 1.757 1.476
H 2.766 1.888 3.238
H 2.345 0.333 2.480
H -1.883 2.147 2.644
H -3.579 1.261 1.038
H -2.861 -0.167 -0.838
H -1.203 -1.215 -1.999
H 1.188 -3.216 -2.712
H 1.438 -1.787 -3.730
H -0.534 -2.972 -4.271
H 1.202 0.145 0.439